**Reaction enthalpies from bond strengths, computed (isolated molecules, 298.15 K, bond dissociation enthalpies in kJ/mol, ±2 kJ/mol)**

Cc1ccnc(CN)c1 + chlorine (ClCl) -> Cc1cc(CN)ncc1Cl + hydrogen chloride (Cl); broken C-H in Cc1ccnc(CN)c1 475.4, Cl-Cl in chlorine (ClCl) 242.0; formed C-Cl in Cc1cc(CN)ncc1Cl 409.3, H-Cl in hydrogen chloride (Cl) 431.1; ΔH 717.4 - 840.4 = -123.0 kJ/mol